Relaxed molecules: computed positions (Å); atoms in the order of the SMILES, hydrogens last

13
C5H5F2N
N -0.394 2.667 -2.006
C -0.171 1.940 -1.134
C 0.109 1.019 -0.065
C 1.204 -0.005 -0.249
C -0.224 -0.438 -0.279
C -0.787 -1.211 0.868
F -0.233 -0.794 2.039
F -0.482 -2.525 0.726
H -0.027 1.413 0.930
H 1.782 -0.242 0.629
H 1.738 0.004 -1.185
H -0.648 -0.703 -1.236
H -1.869 -1.127 0.963

Bonds of each atom but hydrogen, with their lengths:
N1: C2 1.157
C2: N1 1.157, C3 1.439
C3: C2 1.439, C4 1.510, C5 1.510, H9 1.079
C4: C3 1.510, C5 1.493, H10 1.078, H11 1.078
C5: C3 1.510, C4 1.493, C6 1.493, H12 1.080
C6: C5 1.493, F7 1.361, F8 1.356, H13 1.089
F7: C6 1.361
F8: C6 1.356

Triple bond: N1#C2

SMILES: N#C[C@@H]1C[C@H]1C(F)F

---

26
C12H11FO2
C 3.193 4.108 1.886
C 2.899 2.747 1.451
C 2.644 1.626 1.089
C 2.350 0.275 0.637
C 0.947 -0.186 0.974
O 0.090 0.468 1.501
O 0.795 -1.464 0.581
C -0.528 -2.017 0.771
C -1.434 -1.664 -0.369
C -2.294 -0.569 -0.286
C -3.115 -0.231 -1.355
C -3.057 -1.002 -2.501
F -3.846 -0.678 -3.538
C -2.218 -2.094 -2.620
C -1.406 -2.419 -1.540
H 3.482 4.125 2.935
H 2.318 4.744 1.764
H 4.007 4.532 1.301
H 3.047 -0.445 1.066
H 2.460 0.193 -0.445
H -0.362 -3.089 0.819
H -0.924 -1.661 1.718
H -2.306 0.028 0.615
H -3.787 0.614 -1.310
H -2.209 -2.669 -3.534
H -0.743 -3.272 -1.610

Bonds of each atom but hydrogen, with their lengths:
C1: C2 1.459, H16 1.088, H17 1.089, H18 1.088
C2: C1 1.459, C3 1.205
C3: C2 1.205, C4 1.455
C4: C3 1.455, C5 1.515, H19 1.090, H20 1.091
C5: C4 1.515, O6 1.200, O7 1.346
O6: C5 1.200
O7: C5 1.346, C8 1.446
C8: O7 1.446, C9 1.498, H21 1.086, H22 1.086
C9: C8 1.498, C10 1.395, C15 1.394
C10: C9 1.395, C11 1.390, H23 1.081
C11: C10 1.390, C12 1.382, H24 1.081
C12: C11 1.382, F13 1.343, C14 1.382
F13: C12 1.343
C14: C12 1.382, C15 1.390, H25 1.080
C15: C9 1.394, C14 1.390, H26 1.083

Double bond: C5=O6
Triple bond: C2#C3
Aromatic bonds: C9:C10, C9:C15, C10:C11, C11:C12, C12:C14, C14:C15

SMILES: CC#CCC(=O)OCc1ccc(F)cc1